**Bond dissociation enthalpies of C=CC(=C)Br, calculated (isolated molecules, 298.15 K, from a machine-learned potential, ±1.7 kJ/mol)**

bond  radicals formed                      bond dissociation enthalpy (kJ/mol)
C-C   vinyl radical ([CH]=C) + C=[C]Br     476.1
C-Br  C=[C]C=C + bromine atom ([Br])       298.2
C-H   [CH]=CC(=C)Br + hydrogen atom ([H])  470.6
C-H   C=[C]C(=C)Br + hydrogen atom ([H])   433.1
C-H   [CH]=C(Br)C=C + hydrogen atom ([H])  463.6